Calculated conformers (isolated molecules, atoms numbered as in the SMILES, hydrogens last, from a machine-learned potential, ±0.4 kJ/mol)

CC(=O)C/C=[N+](/C)[O-]:

conformer: shape | relative energy (kJ/mol)
1: C1-C2-C4-C5 -137°; C2-C4-C5-N6 62° | 0.0
2: C1-C2-C4-C5 -80°; C2-C4-C5-N6 93° | 1.6

CC(C)/C=[N+](\C)[O-]:

1: C1-C2-C4-N5 126° | 0.0
2: C1-C2-C4-N5 -65° | 10.0